# Electron affinities of radicals, computed (gas phase, 298.15 K, ±0.02 eV)

radical                 anion                    electron affinity (eV)
CC(C)COC(=O)[N]CN       CC(C)COC(=O)[N-]CN       2.856
CC(C)COC(=O)NC[NH]      CC(C)COC(=O)NC[NH-]      1.432
[CH2]C(=O)OCC=NCN(C)C   [CH2-]C(=O)OCC=NCN(C)C   2.152
CC(C)[CH]S(=O)(=O)NCCN  CC(C)[CH-]S(=O)(=O)NCCN  2.045
CC(C)CS(=O)(=O)[N]CCN   CC(C)CS(=O)(=O)[N-]CCN   3.157